Computed bond dissociation enthalpies (isolated molecules, 298.15 K, machine-learned potential, ±0.5 kcal/mol):

O=C(C=CF)OCCl:

bond: radicals formed | bond dissociation enthalpy (kcal/mol)
- C-C: O=[C]OCCl + [CH]=CF | 109.3
- C-F: [CH]=CC(=O)OCCl + fluorine atom, [F] | 125.5
- C-O: O=[C]C=CF + [O]CCl | 95.6
- C-O: [O]C(=O)C=CF + [CH2]Cl | 87.1
- C-Cl: [CH2]OC(=O)C=CF + chlorine atom, [Cl] | 81.9
- C-H: O=C([C]=CF)OCCl + hydrogen atom, [H] | 116.3
- C-H: O=C(C=[C]F)OCCl + hydrogen atom, [H] | 114.1
- C-H: O=C(C=CF)O[CH]Cl + hydrogen atom, [H] | 98.4

O=C(C=CF)OCc1ccco1:

- C-C: O=[C]OCc1ccco1 + [CH]=CF | 108.4
- C-F: [CH]=CC(=O)OCc1ccco1 + fluorine atom, [F] | 125.1
- C-O: O=[C]C=CF + [O]Cc1ccco1 | 100.2
- C-O: [O]C(=O)C=CF + [CH2]c1ccco1 | 74.0
- C-C: [CH2]OC(=O)C=CF + [c]1ccco1 | 110.3
- C-H: O=C([C]=CF)OCc1ccco1 + hydrogen atom, [H] | 115.9
- C-H: O=C(C=[C]F)OCc1ccco1 + hydrogen atom, [H] | 114.2
- C-H: O=C(C=CF)O[CH]c1ccco1 + hydrogen atom, [H] | 86.7
- C-H: O=C(C=CF)OCc1[c]cco1 + hydrogen atom, [H] | 120.8
- C-H: O=C(C=CF)OCc1c[c]co1 + hydrogen atom, [H] | 120.0
- C-H: O=C(C=CF)OCc1cc[c]o1 + hydrogen atom, [H] | 119.8

O=C(C=CS)OCC(F)(F)F:

- C-C: O=[C]OCC(F)(F)F + [CH]=CS | 110.1
- C-S: [CH]=CC(=O)OCC(F)(F)F + sulfanyl radical, [SH] | 91.0
- C-O: O=[C]C=CS + [O]CC(F)(F)F | 100.7
- C-O: [O]C(=O)C=CS + [CH2]C(F)(F)F | 89.1
- C-C: [CH2]OC(=O)C=CS + F[C](F)F | 95.8
- C-F: O=C(C=CS)OC[C](F)F + fluorine atom, [F] | 127.1
- C-H: O=C([C]=CS)OCC(F)(F)F + hydrogen atom, [H] | 113.0
- C-H: O=C(C=[C]S)OCC(F)(F)F + hydrogen atom, [H] | 107.9
- S-H: O=C(C=C[S])OCC(F)(F)F + hydrogen atom, [H] | 85.6
- C-H: O=C(C=CS)O[CH]C(F)(F)F + hydrogen atom, [H] | 99.5

O=C(C=CS)OCC1CO1:

- C-C: O=[C]OCC1CO1 + [CH]=CS | 108.8
- C-S: [CH]=CC(=O)OCC1CO1 + sulfanyl radical, [SH] | 91.0
- C-O: O=[C]C=CS + [O]CC1CO1 | 101.1
- C-O: [O]C(=O)C=CS + [CH2]C1CO1 | 87.3
- C-C: [CH2]OC(=O)C=CS + [CH]1CO1 | 94.4
- C-H: O=C([C]=CS)OCC1CO1 + hydrogen atom, [H] | 112.5
- C-H: O=C(C=[C]S)OCC1CO1 + hydrogen atom, [H] | 107.8
- S-H: O=C(C=C[S])OCC1CO1 + hydrogen atom, [H] | 85.4
- C-H: O=C(C=CS)O[CH]C1CO1 + hydrogen atom, [H] | 95.9
- C-H: O=C(C=CS)OC[C]1CO1 + hydrogen atom, [H] | 103.9
- C-H: O=C(C=CS)OCC1[CH]O1 + hydrogen atom, [H] | 104.1

O=C(C=C[N+](=O)[O-])OC[SiH3]:

- C-C: O=[C]OC[SiH3] + [CH]=C[N+](=O)[O-] | 105.1
- C-O: O=[C]C=C[N+](=O)[O-] + [O]C[SiH3] | 85.1
- C-O: [O]C(=O)C=C[N+](=O)[O-] + [CH2][SiH3] | 85.2
- C-Si: [CH2]OC(=O)C=C[N+](=O)[O-] + [SiH3] | 81.4
- C-H: O=C([C]=C[N+](=O)[O-])OC[SiH3] + hydrogen atom, [H] | 114.4
- C-H: O=C(C=[C][N+](=O)[O-])OC[SiH3] + hydrogen atom, [H] | 118.4
- C-H: O=C(C=C[N+](=O)[O-])O[CH][SiH3] + hydrogen atom, [H] | 93.8
- Si-H: O=C(C=C[N+](=O)[O-])OC[SiH2] + hydrogen atom, [H] | 92.7
- C-N: [CH]=CC(=O)OC[SiH3] + O=[N+][O-] | 69.6

O=C(C=C[SiH3])OCC(F)(F)F:

- C-C: O=[C]OCC(F)(F)F + [CH]=C[SiH3] | 104.1
- C-Si: [CH]=CC(=O)OCC(F)(F)F + [SiH3] | 98.5
- C-O: O=[C]C=C[SiH3] + [O]CC(F)(F)F | 100.2
- C-O: [O]C(=O)C=C[SiH3] + [CH2]C(F)(F)F | 88.6
- C-C: [CH2]OC(=O)C=C[SiH3] + F[C](F)F | 95.8
- C-F: O=C(C=C[SiH3])OC[C](F)F + fluorine atom, [F] | 127.2
- C-H: O=C([C]=C[SiH3])OCC(F)(F)F + hydrogen atom, [H] | 110.2
- C-H: O=C(C=[C][SiH3])OCC(F)(F)F + hydrogen atom, [H] | 104.5
- Si-H: O=C(C=C[SiH2])OCC(F)(F)F + hydrogen atom, [H] | 89.6
- C-H: O=C(C=C[SiH3])O[CH]C(F)(F)F + hydrogen atom, [H] | 99.9

O=C(C=C[SiH3])OCC(F)F:

- C-C: O=[C]OCC(F)F + [CH]=C[SiH3] | 104.2
- C-Si: [CH]=CC(=O)OCC(F)F + [SiH3] | 98.6
- C-O: O=[C]C=C[SiH3] + [O]CC(F)F | 100.6
- C-O: [O]C(=O)C=C[SiH3] + [CH2]C(F)F | 89.7
- C-C: [CH2]OC(=O)C=C[SiH3] + F[CH]F | 92.3
- C-F: O=C(C=C[SiH3])OC[CH]F + fluorine atom, [F] | 119.7
- C-H: O=C([C]=C[SiH3])OCC(F)F + hydrogen atom, [H] | 110.1
- C-H: O=C(C=[C][SiH3])OCC(F)F + hydrogen atom, [H] | 104.7
- Si-H: O=C(C=C[SiH2])OCC(F)F + hydrogen atom, [H] | 89.7
- C-H: O=C(C=C[SiH3])O[CH]C(F)F + hydrogen atom, [H] | 99.9
- C-H: O=C(C=C[SiH3])OC[C](F)F + hydrogen atom, [H] | 102.7

O=C(C=Cc1ccc(Cl)cc1)OC[N+](=O)[O-]:

- C-C: O=[C]OC[N+](=O)[O-] + [CH]=Cc1ccc(Cl)cc1 | 110.1
- C-C: [CH]=CC(=O)OC[N+](=O)[O-] + Clc1cc[c]cc1 | 120.0
- C-Cl: O=C(C=Cc1cc[c]cc1)OC[N+](=O)[O-] + chlorine atom, [Cl] | 96.9
- C-O: O=[C]C=Cc1ccc(Cl)cc1 + [O]C[N+](=O)[O-] | 98.7
- C-O: [O]C(=O)C=Cc1ccc(Cl)cc1 + [CH2][N+](=O)[O-] | 87.8
- C-H: O=C([C]=Cc1ccc(Cl)cc1)OC[N+](=O)[O-] + hydrogen atom, [H] | 113.2
- C-H: O=C(C=[C]c1ccc(Cl)cc1)OC[N+](=O)[O-] + hydrogen atom, [H] | 105.4
- C-H: O=C(C=Cc1[c]cc(Cl)cc1)OC[N+](=O)[O-] + hydrogen atom, [H] | 113.2
- C-H: O=C(C=Cc1c[c]c(Cl)cc1)OC[N+](=O)[O-] + hydrogen atom, [H] | 114.8
- C-H: O=C(C=Cc1ccc(Cl)cc1)O[CH][N+](=O)[O-] + hydrogen atom, [H] | 99.8
- C-N: [CH2]OC(=O)C=Cc1ccc(Cl)cc1 + O=[N+][O-] | 58.2